Isomers (computed, gas phase, 298.15 K)

**C14H15N3 (±0.7 kcal/mol)**

| isomer | enthalpy above the lowest of these (kcal/mol) |
| --- | --- |
| CN(C/N=C/c1ccccc1)c1ccccn1 | 19.5 |
| c1ccc(C[C@@H]2Cc3ncncc3CN2)cc1 | 4.1 |
| N=C(Cc1ccc(N)cc1)c1ccc(N)cc1 | 0.0 |

**C12H16O3 (±0.7 kcal/mol)**

| isomer | enthalpy above the lowest of these (kcal/mol) |
| --- | --- |
| COCOC(=O)c1cccc(C(C)C)c1 | 13.9 |
| COc1cccc(C(=O)OCC(C)C)c1 | 13.2 |
| CC(C)COC(=O)c1cccc(CO)c1 | 7.5 |
| CCCOC(=O)[C@@H](O)Cc1ccccc1 | 6.2 |
| CC(C)(C)c1cccc(C(=O)OCO)c1 | 0.1 |
| CC(C)(C)COC(=O)c1cccc(O)c1 | 0.0 |

**C10H16O2 (±0.2 kcal/mol)**

| isomer | enthalpy above the lowest of these (kcal/mol) |
| --- | --- |
| C=C(C)[C@@H]1CC[C@H](C(=O)OC)C1 | 0.3 |
| C=C(C)[C@@H]1CC[C@@H](C(=O)OC)C1 | 0.0 |